# Electron affinities of radicals (calculated, isolated molecules, 298.15 K, machine-learned potential, ±2 kJ/mol)

| radical | anion | electron affinity (kJ/mol) |
| --- | --- | --- |
| O=C1C=CC=C[C]1c1ccco1 | O=c1cccc[c-]1-c1ccco1 | 236 |